Computed enthalpies of isomers (isolated molecules, 298.15 K, ±0.8 kJ/mol)

C5H5ClO:

isomer: relative enthalpy (kJ/mol)
C#C[C@@H]1O[C@@H]1CCl: 0.0
C#C[C@@H]1O[C@H]1CCl: 1.8

C8H12O3S:

C=C(C)/C=C/C(=O)CS(C)(=O)=O: 0.0
C=C(C)/C=C\C(=O)CS(C)(=O)=O: 27.2